**Vibrations of FC/C=C/[C@H]1C[C@H]1[C@@H]1CO1, C8H11FO (computed, gas phase, harmonic)**

Frequencies (harmonic, cm-1): 39, 81, 118, 128, 155, 225, 235, 330, 352, 426, 494, 534, 651, 708, 837, 842, 845, 876, 909, 956, 988, 1007, 1018, 1025, 1069, 1073, 1097, 1120, 1137, 1142, 1172, 1184, 1201, 1239, 1264, 1294, 1301, 1328, 1391, 1406, 1437, 1458, 1502, 1517, 1533, 1720, 3056, 3110, 3115, 3119, 3144, 3153, 3156, 3162, 3176, 3214, 3240
Zero-point energy: 460.6 kJ/mol
Entropy at 298.15 K (vibrations below 60 cm^-1 counted as 60): 414.4 J/(mol K)
Rotational constants (GHz): 2.173, 0.727, 0.600